Reaction enthalpies from bond strengths (computed, isolated molecules, 298.15 K, bond dissociation enthalpies in kJ/mol, from a machine-learned potential, ±3 kJ/mol):

CCCCc1cccc(CC)c1 + CCl (chloromethane) -> CCCC (butane) + CCc1cccc(CCl)c1
Broken: C-C in CCCCc1cccc(CC)c1 323.1, C-Cl in CCl (chloromethane) 349.7
Formed: C-C in CCCC (butane) 373.9, C-Cl in CCc1cccc(CCl)c1 300.1
ΔH = 672.8 - 674.0 = -1.2 kJ/mol

C=CC(OCC=CN(C)C)c1ccc(C)cc1 + Cl (hydrogen chloride) -> C=CC(Cl)c1ccc(C)cc1 + CN(C)C=CCO
Broken: C-O in C=CC(OCC=CN(C)C)c1ccc(C)cc1 275.3, Cl-H in Cl (hydrogen chloride) 431.1
Formed: C-Cl in C=CC(Cl)c1ccc(C)cc1 258.5, O-H in CN(C)C=CCO 442.5
ΔH = 706.4 - 701.0 = 5.4 kJ/mol